# Bond lengths and angles (computed, gas phase, atoms numbered as in the SMILES, hydrogens last)

## CN(C)NC(=S)NCc1ccccc1

| bond | length (Å) |
| --- | --- |
| C1-N2 | 1.455 |
| N2-C3 | 1.459 |
| N2-N4 | 1.406 |
| N4-C5 | 1.374 |
| C5=S6 | 1.668 |
| C5-N7 | 1.337 |
| N7-C8 | 1.449 |
| C8-C9 | 1.508 |
| C9:C10 | 1.397 |
| C10:C11 | 1.388 |
| C11:C12 | 1.393 |
| C12:C13 | 1.388 |
| C13:C14 | 1.393 |
| C14:C9 | 1.391 |

| angle | value (degrees) |
| --- | --- |
| C1-N2-C3 | 111.9 |
| C1-N2-N4 | 109.2 |
| C3-N2-N4 | 110.2 |
| N2-N4-C5 | 119.0 |
| N4-C5-S6 | 119.6 |
| N4-C5-N7 | 114.2 |
| S6-C5-N7 | 126.2 |
| C5-N7-C8 | 124.7 |
| N7-C8-C9 | 112.1 |
| C8-C9-C10 | 119.8 |
| C8-C9-C14 | 120.9 |
| C10-C9-C14 | 119.2 |
| C9-C10-C11 | 120.2 |
| C10-C11-C12 | 120.2 |

## NC(=O)[C@@H]1CCC[C@@H](/N=N/c2ccns2)C1

| bond | length (Å) |
| --- | --- |
| N1-C2 | 1.364 |
| C2=O3 | 1.216 |
| C2-C4 | 1.527 |
| C4-C5 | 1.528 |
| C5-C6 | 1.526 |
| C6-C7 | 1.525 |
| C7-C8 | 1.528 |
| C8-N9 | 1.465 |
| N9=N10 | 1.248 |
| N10-C11 | 1.405 |
| C11:C12 | 1.370 |
| C12:C13 | 1.415 |
| C13:N14 | 1.319 |
| N14:S15 | 1.648 |
| C8-C16 | 1.519 |
| C16-C4 | 1.535 |
| S15:C11 | 1.717 |

| angle | value (degrees) |
| --- | --- |
| N1-C2-O3 | 121.3 |
| N1-C2-C4 | 115.6 |
| O3-C2-C4 | 123.1 |
| C2-C4-C5 | 110.9 |
| C2-C4-C16 | 113.2 |
| C5-C4-C16 | 110.3 |
| C4-C5-C6 | 112.0 |
| C5-C6-C7 | 111.7 |
| C6-C7-C8 | 110.5 |
| C7-C8-N9 | 107.2 |
| C7-C8-C16 | 110.9 |
| N9-C8-C16 | 115.8 |
| C8-N9-N10 | 114.5 |
| N9-N10-C11 | 112.3 |